A relaxed molecule: calculated positions (bohr); atoms in no particular order

20
C7H9FOS2
H 8.229 1.359 0.743
H 1.295 2.884 -3.376
H -1.290 3.142 3.241
C -2.303 -0.393 1.677
H -5.980 -3.805 -0.020
C -4.133 -4.629 -0.383
S -1.999 -2.156 -1.288
H -4.236 -5.940 -1.961
C 1.620 2.103 0.600
F -1.177 -1.802 3.561
H -3.387 -5.577 1.283
H -2.175 3.232 0.033
C 2.520 2.471 -1.795
H 6.255 2.433 -3.683
S 4.041 1.424 2.657
C -1.083 2.181 1.429
C 5.187 2.211 -1.962
C 6.261 1.651 0.317
O -3.329 -0.556 -3.170
H -4.318 -0.231 2.090

SMILES: C[S@@](=O)[C@@H](F)Cc1cccs1